**Conformers, computed (isolated molecules, atoms numbered as in the SMILES, hydrogens last, from a machine-learned potential, ±0.1 kcal/mol)**

**CC[SiH2]OCC#N**

conformer: shape | ΔE (kcal/mol)
1: C1-C2-Si3-O4 56°; C2-Si3-O4-C5 75°; Si3-O4-C5-C6 -75° | 0.00
2: C1-C2-Si3-O4 -58°; C2-Si3-O4-C5 169°; Si3-O4-C5-C6 75° | 0.40
3: C1-C2-Si3-O4 177°; C2-Si3-O4-C5 81°; Si3-O4-C5-C6 -74° | 0.42
4: C1-C2-Si3-O4 -179°; C2-Si3-O4-C5 -173°; Si3-O4-C5-C6 -74° | 0.64
5: C1-C2-Si3-O4 -64°; C2-Si3-O4-C5 95°; Si3-O4-C5-C6 -100° | 0.70

**CC[SiH2]OCC1CC1**

1: C1-C2-Si3-O4 -179°; C2-Si3-O4-C5 -91°; Si3-O4-C5-C6 75°; O4-C5-C6-C7 -88° | 0.00
2: C1-C2-Si3-O4 -59°; C2-Si3-O4-C5 179°; Si3-O4-C5-C6 -180°; O4-C5-C6-C7 -83° | 0.17
3: C1-C2-Si3-O4 -61°; C2-Si3-O4-C5 -180°; Si3-O4-C5-C6 170°; O4-C5-C6-C7 153° | 0.18
4: C1-C2-Si3-O4 -58°; C2-Si3-O4-C5 178°; Si3-O4-C5-C6 -180°; O4-C5-C6-C7 -35° | 0.22
5: C1-C2-Si3-O4 -180°; C2-Si3-O4-C5 -180°; Si3-O4-C5-C6 179°; O4-C5-C6-C7 152° | 0.40

**CC[SiH2]OCCc1ccccc1**

1: C1-C2-Si3-O4 56°; C2-Si3-O4-C5 108°; Si3-O4-C5-C6 -111°; O4-C5-C6-C7 62°; C5-C6-C7-C8 63° | 0.00
2: C1-C2-Si3-O4 -57°; C2-Si3-O4-C5 -59°; Si3-O4-C5-C6 153°; O4-C5-C6-C7 -64°; C5-C6-C7-C8 90° | 0.20
3: C1-C2-Si3-O4 66°; C2-Si3-O4-C5 -167°; Si3-O4-C5-C6 157°; O4-C5-C6-C7 -64°; C5-C6-C7-C8 88° | 0.71
4: C1-C2-Si3-O4 59°; C2-Si3-O4-C5 -179°; Si3-O4-C5-C6 -180°; O4-C5-C6-C7 179°; C5-C6-C7-C8 89° | 1.10
5: C1-C2-Si3-O4 180°; C2-Si3-O4-C5 180°; Si3-O4-C5-C6 -180°; O4-C5-C6-C7 180°; C5-C6-C7-C8 89° | 1.33

**CC[SiH2]OCN**

1: C1-C2-Si3-O4 -60°; C2-Si3-O4-C5 180°; Si3-O4-C5-N6 -180°; O4-C5-N6-H16 60° | 0.00
2: C1-C2-Si3-O4 180°; C2-Si3-O4-C5 179°; Si3-O4-C5-N6 -180°; O4-C5-N6-H16 59° | 0.20
3: C1-C2-Si3-O4 -58°; C2-Si3-O4-C5 -61°; Si3-O4-C5-N6 -178°; O4-C5-N6-H16 59° | 0.43
4: C1-C2-Si3-O4 178°; C2-Si3-O4-C5 66°; Si3-O4-C5-N6 167°; O4-C5-N6-H16 59° | 0.57
5: C1-C2-Si3-O4 51°; C2-Si3-O4-C5 88°; Si3-O4-C5-N6 -52°; O4-C5-N6-H16 -81° | 1.73